Calculated positions (Å), relaxed positions (Å), forces (eV/Å, ±0.009) and work on the way back, half of force times distance (eV), distorted molecules. Atoms in the order of the SMILES, hydrogens last

CC(=O)C[C@](N)(O)c1ccc(Cl)cc1:

atom x y z x0 y0 z0 Fx Fy Fz work
C1 -0.676 3.727 -0.928 -0.676 3.727 -0.928 0.025 0.022 0.000 0.000
C2 -1.128 2.299 -1.030 -1.128 2.299 -1.030 -0.005 -0.041 -0.018 0.000
O3 -2.089 1.982 -1.706 -2.089 1.982 -1.706 -0.013 0.002 0.006 0.000
C4 -0.329 1.284 -0.246 -0.329 1.284 -0.246 0.047 -0.019 0.070 0.000
C5 -0.645 -0.179 -0.582 -0.645 -0.179 -0.582 0.403 0.102 -0.396 0.000
N6 -0.287 -0.421 -1.964 -0.287 -0.421 -1.964 -0.034 0.000 0.075 0.000
O7 -2.009 -0.446 -0.289 -2.009 -0.446 -0.289 0.141 -0.106 0.106 0.000
C8 0.185 -1.079 0.314 0.185 -1.079 0.314 -6.364 0.187 2.654 0.000
C9 1.404 -1.429 0.292 1.532 -1.297 0.025 5.331 6.523 -12.512 2.442
C10 2.320 -2.079 0.859 2.320 -2.079 0.859 3.160 -4.373 5.239 0.000
C11 1.750 -2.644 1.992 1.750 -2.644 1.992 0.539 -0.922 1.164 0.000
Cl12 2.726 -3.618 3.040 2.726 -3.618 3.040 0.006 -0.119 0.171 0.000
C13 0.412 -2.441 2.298 0.412 -2.441 2.298 -0.076 -0.059 0.121 0.000
C14 -0.366 -1.655 1.455 -0.366 -1.655 1.455 -1.529 0.010 0.649 0.000
H15 0.285 3.832 -1.435 0.285 3.832 -1.435 -0.016 -0.005 0.009 0.000
H16 -0.520 4.004 0.115 -0.520 4.004 0.115 0.000 -0.005 -0.009 0.000
H17 -1.406 4.384 -1.389 -1.406 4.384 -1.389 -0.001 -0.003 0.001 0.000
H18 -0.538 1.455 0.814 -0.538 1.455 0.814 -0.007 0.002 -0.017 0.000
H19 0.734 1.481 -0.392 0.734 1.481 -0.392 0.019 -0.026 -0.011 0.000
H20 -0.883 0.132 -2.568 -0.883 0.132 -2.568 0.018 -0.006 0.018 0.000
H21 -0.454 -1.396 -2.181 -0.454 -1.396 -2.181 0.017 -0.004 -0.020 0.000
H22 -2.515 0.176 -0.826 -2.515 0.176 -0.826 0.050 0.004 -0.007 0.000
H23 1.959 -0.860 -0.866 1.959 -0.860 -0.866 -1.411 -1.403 2.926 0.000
H24 3.363 -2.252 0.637 3.363 -2.252 0.637 -0.213 0.313 -0.379 0.000
H25 -0.013 -2.895 3.181 -0.013 -2.895 3.181 0.016 0.016 -0.027 0.000
H26 -1.410 -1.496 1.676 -1.410 -1.496 1.676 -0.103 -0.090 0.185 0.000

Sum of the work: 2.442 eV. Energy above the relaxed shape: 2.849 eV

COC(S)(CP(C)C)OC:

atom x y z x0 y0 z0 Fx Fy Fz work
C1 -1.526 -2.260 -1.079 -1.532 -2.192 -1.086 -1.573 1.666 -1.036 0.065
O2 -0.807 -1.103 -0.731 -0.789 -1.035 -0.726 0.516 1.250 0.989 0.050
C3 -0.189 -1.060 0.568 -0.200 -1.062 0.542 -0.436 -0.896 -1.297 0.020
S4 0.995 -2.409 0.752 0.983 -2.446 0.776 0.571 -0.738 0.401 0.015
C5 0.438 0.292 0.705 0.476 0.292 0.709 -0.640 0.410 -1.000 -0.014
P6 1.704 0.711 -0.504 1.734 0.671 -0.595 0.414 -0.976 -2.415 0.136
C7 2.459 2.138 0.267 2.521 2.109 0.233 4.860 -2.635 0.108 0.187
C8 0.695 1.571 -1.836 0.698 1.575 -1.810 -0.589 -0.374 2.227 0.027
O9 -1.097 -1.385 1.579 -1.138 -1.344 1.548 -0.802 1.978 -0.043 0.058
C10 -2.166 -0.360 1.687 -2.207 -0.415 1.657 -2.509 -5.116 -1.114 0.209
H11 -1.922 -2.009 -2.096 -1.926 -1.992 -2.078 0.254 -0.408 0.845 0.004
H12 -0.863 -3.059 -1.154 -0.890 -3.072 -1.108 0.793 -1.675 0.067 0.002
H13 -2.384 -2.433 -0.415 -2.353 -2.365 -0.390 0.394 -0.180 -0.035 0.000
H14 1.912 -2.030 -0.152 1.841 -1.990 -0.147 -0.248 0.253 -0.020 0.014
H15 0.939 0.340 1.616 0.976 0.300 1.677 0.677 -0.034 1.839 0.069
H16 -0.295 1.081 0.669 -0.286 1.076 0.701 -0.598 0.221 0.114 -0.001
H17 3.118 1.739 1.154 3.106 1.767 1.087 -1.455 0.980 -1.408 0.070
H18 3.198 2.611 -0.432 3.199 2.597 -0.466 -0.786 -0.415 0.496 -0.006
H19 1.753 2.788 0.528 1.784 2.838 0.574 -2.609 2.969 1.507 0.068
H20 1.332 2.034 -2.522 1.343 2.013 -2.571 1.033 0.621 -1.118 0.027
H21 0.023 0.889 -2.323 0.018 0.875 -2.290 -0.136 -0.370 -0.162 0.000
H22 0.101 2.343 -1.331 0.119 2.369 -1.335 -0.036 0.004 -0.200 0.000
H23 -2.603 -0.155 0.673 -2.613 -0.160 0.678 0.577 -0.099 0.885 0.000
H24 -2.961 -1.008 2.263 -2.971 -0.907 2.251 1.346 1.745 -0.918 0.087
H25 -1.935 0.510 2.178 -1.892 0.496 2.167 0.980 1.819 1.286 0.001

Sum of the work: 1.086 eV. Energy above the relaxed shape: 1.084 eV